Reaction energies, computed (isolated molecules, 298.15 K, ±2 to 5 kJ/mol):

reaction: type | ΔH (kJ/mol) | Gibbs energy of reaction (kJ/mol) | log10 K
Nc1ccc(-c2cc(C3CCC3)no2)c([N+](=O)[O-])c1 + O ⇌ Nc1ccc(-c2cc(C3CCC3)no2)cc1 + O[N+](=O)[O-]: reverse of the nitration of the aromatic ring with nitric acid | 103 | 96 | -16.8
CCCCc1cc(-c2ccc(N)cc2)on1 ⇌ Nc1ccc(-c2cc(C3CCC3)no2)cc1 + [H][H]: reverse of the opening of the four-membered ring with hydrogen | 142 | 110 | -19.3
O=P(O)(O)OC(O)CC1CO1 ⇌ O=P(O)(O)OC=CC1CO1 + O: reverse of the addition of water to the C=C bond | 77 | 30 | -5.2
O=P(O)(O)OC=CC(O)CO ⇌ O=P(O)(O)OC=CC1CO1 + O: reverse of the opening of the epoxide with water | 83 | 39 | -6.8
CN(c1cc(CCl)cc(S(N)(=O)=O)c1)C1(Br)CC(Br)C(S)(CN)S1 + Cl ⇌ Cc1cc(N(C)C2(Br)CC(Br)C(S)(CN)S2)cc(S(N)(=O)=O)c1 + ClCl: reverse of the chlorination of a saturated carbon | 102 | 95 | -16.6
Cc1cc(N(C)C2(Br)CC(N)C(S)(CN)S2)cc(S(N)(=O)=O)c1 + Br ⇌ Cc1cc(N(C)C2(Br)CC(Br)C(S)(CN)S2)cc(S(N)(=O)=O)c1 + N: reverse of the exchange of bromine for amino | -11 | -14 | 2.5
O=[N+]([O-])C(NC=Cc1ccc(Cl)cc1)C1CC=CCC1 ⇌ C=CC(NC=Cc1ccc(Cl)cc1)[N+](=O)[O-] + C=CC=C: reverse of the Diels-Alder reaction with 1,3-butadiene | 178 | 112 | -19.7
C=C + CC(NC=Cc1ccc(Cl)cc1)[N+](=O)[O-] ⇌ C=CC(NC=Cc1ccc(Cl)cc1)[N+](=O)[O-] + C: reverse of the exchange of groups with methane | -9 | -6 | 1.1
C=CCC=Cc1cc(C=O)cc([N+](=O)[O-])c1 + O ⇌ C=CCC=Cc1cccc(C=O)c1 + O[N+](=O)[O-]: reverse of the nitration of the aromatic ring with nitric acid | 123 | 117 | -20.6
C=CCC(Cl)Cc1cccc(C=O)c1 ⇌ C=CCC=Cc1cccc(C=O)c1 + Cl: reverse of the addition of hydrogen chloride to the C=C bond | 59 | 10 | -1.8
O=[N+]([O-])c1cc(F)nc2cc(Br)ccc12 + O ⇌ Fc1ccc2ccc(Br)cc2n1 + O[N+](=O)[O-]: reverse of the nitration of the aromatic ring with nitric acid | 97 | 91 | -15.9
Fc1ccc2ccc(Br)c(Cl)c2n1 + Cl ⇌ Fc1ccc2ccc(Br)cc2n1 + ClCl: reverse of the chlorination of the aromatic ring | 105 | 103 | -18.0
CN(C)c1cc([N+](=O)[O-])ncc1[N+](=O)[O-] + O ⇌ CN(C)c1ccncc1[N+](=O)[O-] + O[N+](=O)[O-]: reverse of the nitration of the aromatic ring with nitric acid | 117 | 111 | -19.4
CN(CCl)c1ccncc1[N+](=O)[O-] + Cl ⇌ CN(C)c1ccncc1[N+](=O)[O-] + ClCl: reverse of the chlorination of a saturated carbon | 132 | 128 | -22.5
CCC(Cl)c1ccc(C)cc1 + CP(C)C ⇌ Cc1ccc(C(Cl)CCP(C)C)cc1 + C: reverse of the exchange of groups with methane | -9 | 0 | -0.0
Cc1ccc(C(Cl)CCP(C)C)cc1Cl + Cl ⇌ Cc1ccc(C(Cl)CCP(C)C)cc1 + ClCl: reverse of the chlorination of the aromatic ring | 126 | 121 | -21.2
CC(O)(O)CC#N + CCCO ⇌ N#CCC(O)(O)CCCO + C: reverse of the exchange of groups with methane | -22 | -6 | 1.1
NC(=O)CC(O)(O)CCCO ⇌ N#CCC(O)(O)CCCO + O: reverse of the addition of water to the C≡N bond | 90 | 40 | -7.0
CC(=O)O + CN(CN)C(=O)CO ⇌ CC(=O)NCN(C)C(=O)CO + O: reverse of the hydrolysis of the C(=O)-N bond | -30 | -23 | 4.0
CNCNC(C)=O + O=C(O)CO ⇌ CC(=O)NCN(C)C(=O)CO + O: reverse of the hydrolysis of the C(=O)-N bond | -41 | -32 | 5.7
C=NOC(=O)CSCCl + Cl ⇌ C=NOC(=O)CSC + ClCl: reverse of the chlorination of a saturated carbon | 113 | 111 | -19.5
CNOC(=O)CSC ⇌ C=NOC(=O)CSC + [H][H]: reverse of the hydrogenation of the C=N bond | 94 | 58 | -10.1